**Tautomers, computed (isolated molecules, 298.15 K, ±0.6 kcal/mol)**

{"tautomer_a": "CC(C)(C)COC(O)=C(O)C(C)(C)C", "tautomer_b": "CC(C)(C)COC(=O)C(O)C(C)(C)C", "delta_h_a_to_b_kcal_per_mol": -28.8, "delta_g_a_to_b_kcal_per_mol": -28.8}
{"tautomer_a": "CC(C)(C)COC(O)C(=O)C(C)(C)C", "tautomer_b": "CC(C)(C)COC(=O)C(O)C(C)(C)C", "delta_h_a_to_b_kcal_per_mol": -14.2, "delta_g_a_to_b_kcal_per_mol": -14.1}
{"tautomer_a": "CC1=C(O)OC(F)C1", "tautomer_b": "CC1CC(F)OC1=O", "delta_h_a_to_b_kcal_per_mol": -23.0, "delta_g_a_to_b_kcal_per_mol": -22.4}